**Enthalpies of isomers (calculated, isolated molecules, 298.15 K)**

C12H15BO3 (±0.03 eV)

isomer                            relative enthalpy (eV)
COc1ccc(/C=C(/B(O)O)C2CC2)cc1     1.140
OB(O)[C@@H]1C=CCC[C@H]1Oc1ccccc1  0.000

C16H11Br (±0.03 eV)

isomer                       relative enthalpy (eV)
Brc1ccc2cccc(-c3ccccc3)c2c1  0.076
Brc1cccc2ccc(-c3ccccc3)cc12  0.000

C10H13N5O3 (±0.03 eV)

isomer                                      relative enthalpy (eV)
CC(C)(C)N(O)c1c([N+](=O)[O-])ccc2[nH]nnc12  3.594
O=C(OCOCCCc1ccc[nH]1)c1nnn[nH]1             0.000

C8H11FOS (±0.02 eV)

isomer                relative enthalpy (eV)
COC[C@@H](F)Cc1cccs1  0.465
OCC[C@@H](F)Cc1cccs1  0.000

C7H14Si (±0.008 eV)

isomer                relative enthalpy (eV)
C/C(=C/[SiH3])C1CCC1  0.040
C/C(=C\[SiH3])C1CCC1  0.000

C12H9N (±0.01 eV)

isomer                  relative enthalpy (eV)
CC#C/C=C/c1cccc(C#N)c1  0.014
CC#C/C=C\c1cccc(C#N)c1  0.000

C9H11NOS (±0.02 eV)

isomer             relative enthalpy (eV)
CSc1ncccc1CC(C)=O  0.102
OCc1nccc2c1SCCC2   0.000

C11H12O (±0.02 eV)

isomer              relative enthalpy (eV)
C#CCOc1cccc(CC)c1   0.633
C#Cc1cccc(OCCC)c1   0.391
C=CCOc1cccc(C=C)c1  0.000